Calculated electron affinities of radicals (gas phase, 298.15 K, ±0.02 eV)

radical: anion; electron affinity (eV)
- [CH2]S(=O)(=O)C(N)C(=O)NCC1CC1: [CH2-]S(=O)(=O)C(N)C(=O)NCC1CC1; 2.720
- CS(=O)(=O)[C](N)C(=O)NCC1CC1: CS(=O)(=O)[C-](N)C(=O)NCC1CC1; 2.049
- CS(=O)(=O)C(N)C(=O)[N]CC1CC1: CS(=O)(=O)C(N)C(=O)[N-]CC1CC1; 3.529
- COC(=O)C1=NC=C[N]1: COC(=O)c1ncc[n-]1; 3.193
- [C]#Cc1cccc(C#N)c1: [C-]#Cc1cccc(C#N)c1; 3.655
- O=C1[CH]CC1c1ccccc1: O=C1[CH-]CC1c1ccccc1; 2.052
- O=C1CC[C]1c1ccccc1: O=C1CC[C-]1c1ccccc1; 2.044
- [CH2]S(=O)(=O)CC=CC1CC1: [CH2-]S(=O)(=O)CC=CC1CC1; 2.259
- CS(=O)(=O)[CH]C=CC1CC1: CS(=O)(=O)[CH-]C=CC1CC1; 1.994
- [CH2]C(=O)c1ccc2ccc([N+](=O)[O-])nc2c1: [CH2-]C(=O)c1ccc2ccc([N+](=O)[O-])nc2c1; 2.541